Calculated vibrations (isolated molecules, harmonic)

C#Cc1ccc(/C=N/[C@H]2CCC[C@H](OC)C2)cc1C(=C)C#N, C19H20N2O

Vibrational wavenumbers, cm⁻¹: 11, 28, 32, 44, 57, 69, 96, 112, 134, 141, 147, 171, 199, 226, 246, 257, 281, 286, 298, 340, 356, 373, 395, 417, 437, 442, 469, 484, 502, 521, 546, 572, 597, 625, 630, 662, 664, 693, 723, 730, 759, 775, 812, 848, 854, 876, 890, 917, 927, 941, 956, 963, 979, 986, 990, 1012, 1054, 1059, 1076, 1094, 1115, 1149, 1160, 1162, 1178, 1187, 1216, 1219, 1227, 1250, 1270, 1285, 1292, 1294, 1318, 1342, 1344, 1354, 1366, 1379, 1392, 1398, 1414, 1419, 1427, 1464, 1479, 1483, 1487, 1496, 1502, 1508, 1519, 1526, 1601, 1645, 1662, 1700, 2160, 2276, 2961, 2996, 2999, 3000, 3028, 3030, 3036, 3047, 3056, 3079, 3088, 3091, 3098, 3133, 3173, 3181, 3194, 3208, 3275, 3458
Zero-point energy: 216.7 kcal/mol
Entropy at 298.15 K (vibrations below 60 cm^-1 counted as 60): 631.5 J/(mol K)
Rotational constants (GHz): 0.482, 0.135, 0.122

C#Cc1ccc(/C=N\[C@H]2CCC[C@H](OC)C2)cc1C(=C)C#N, C19H20N2O

Vibrational wavenumbers, cm⁻¹: 18, 29, 43, 59, 75, 81, 87, 115, 118, 135, 150, 183, 190, 222, 242, 254, 297, 312, 322, 354, 365, 383, 390, 402, 420, 471, 482, 498, 499, 536, 548, 588, 627, 639, 644, 669, 680, 688, 713, 746, 769, 783, 814, 828, 849, 875, 876, 896, 926, 929, 952, 960, 963, 978, 984, 987, 1056, 1073, 1081, 1104, 1110, 1131, 1155, 1158, 1171, 1185, 1204, 1214, 1229, 1242, 1272, 1281, 1288, 1298, 1321, 1333, 1348, 1368, 1376, 1394, 1398, 1404, 1415, 1415, 1437, 1460, 1475, 1480, 1487, 1496, 1501, 1506, 1516, 1522, 1593, 1648, 1656, 1687, 2168, 2276, 2993, 2998, 3030, 3031, 3037, 3040, 3041, 3053, 3078, 3084, 3086, 3089, 3096, 3137, 3151, 3182, 3200, 3209, 3254, 3461
Zero-point energy: 217.0 kcal/mol
Entropy at 298.15 K (vibrations below 60 cm^-1 counted as 60): 625.9 J/(mol K)
Rotational constants (GHz): 0.455, 0.184, 0.146

C=C[C@H](N/C=C/OC(C)=O)c1ccc(F)cc1, C13H14FNO2

Vibrational wavenumbers, cm⁻¹: 14, 26, 29, 48, 60, 68, 86, 110, 159, 171, 226, 239, 260, 338, 350, 391, 402, 410, 422, 431, 443, 534, 555, 594, 601, 642, 651, 684, 715, 739, 794, 806, 831, 848, 863, 936, 942, 950, 958, 970, 982, 1014, 1017, 1033, 1051, 1070, 1111, 1143, 1172, 1175, 1202, 1242, 1264, 1279, 1290, 1312, 1317, 1319, 1323, 1342, 1365, 1410, 1448, 1459, 1481, 1488, 1498, 1550, 1646, 1658, 1692, 1735, 1806, 2968, 3067, 3143, 3144, 3158, 3176, 3182, 3193, 3197, 3215, 3216, 3239, 3256, 3584
Zero-point energy: 154.3 kcal/mol
Entropy at 298.15 K (vibrations below 60 cm^-1 counted as 60): 559.8 J/(mol K)
Rotational constants (GHz): 0.493, 0.311, 0.221

CP(C)[C@H]1CC[C@H]([S@](C)=O)C1, C8H17OPS

Vibrational wavenumbers, cm⁻¹: 36, 52, 76, 104, 142, 192, 196, 210, 211, 220, 241, 257, 277, 328, 335, 418, 467, 485, 590, 675, 690, 704, 729, 801, 824, 852, 876, 914, 923, 938, 950, 954, 956, 966, 984, 1010, 1092, 1101, 1106, 1141, 1166, 1243, 1260, 1276, 1284, 1301, 1315, 1329, 1330, 1348, 1355, 1364, 1455, 1467, 1468, 1474, 1477, 1482, 1487, 1490, 1508, 3020, 3024, 3026, 3031, 3037, 3044, 3044, 3066, 3091, 3100, 3111, 3112, 3112, 3125, 3126, 3150, 3158
Zero-point energy: 150.5 kcal/mol
Entropy at 298.15 K (vibrations below 60 cm^-1 counted as 60): 487.5 J/(mol K)
Rotational constants (GHz): 1.773, 0.426, 0.396

CP(C)[C@H]1CC[C@@H]([S@@](C)=O)C1, C8H17OPS

Vibrational wavenumbers, cm⁻¹: 29, 49, 71, 120, 143, 173, 195, 205, 213, 223, 268, 272, 280, 316, 344, 382, 408, 487, 644, 666, 690, 704, 729, 793, 824, 866, 874, 910, 926, 931, 948, 950, 964, 966, 978, 1030, 1073, 1095, 1112, 1145, 1183, 1218, 1258, 1278, 1288, 1308, 1316, 1330, 1330, 1343, 1348, 1359, 1456, 1467, 1469, 1474, 1477, 1482, 1488, 1498, 1509, 2994, 3003, 3021, 3024, 3036, 3044, 3055, 3072, 3102, 3104, 3110, 3111, 3112, 3125, 3128, 3149, 3160
Zero-point energy: 150.4 kcal/mol
Entropy at 298.15 K (vibrations below 60 cm^-1 counted as 60): 488.1 J/(mol K)
Rotational constants (GHz): 1.851, 0.402, 0.357

O=C(CO)C(=O)CF, C4H5FO3

Vibrational wavenumbers, cm⁻¹: 50, 93, 116, 143, 272, 296, 323, 344, 390, 514, 574, 756, 850, 921, 934, 1044, 1132, 1152, 1246, 1246, 1268, 1328, 1426, 1461, 1476, 1481, 1760, 1793, 3028, 3058, 3060, 3109, 3755
Zero-point energy: 57.8 kcal/mol
Entropy at 298.15 K (vibrations below 60 cm^-1 counted as 60): 382.7 J/(mol K)
Rotational constants (GHz): 5.270, 1.081, 0.907